**Calculated interaction energies (gas phase, molecules kept rigid in the shapes that they have in contact, zero with the same shapes far apart, ±0.4 kJ/mol)**

C[SiH2]S(C)(=O)=O and dimethyl sulfide, CSC, Si···S

| distance (Å) | interaction energy (kJ/mol) |
| --- | --- |
| 3.03 | -18 |
| 3.23 | -32 |
| 3.43 | -35 |
| 3.63 | -33 |
| 3.83 | -29 |
| 4.13 | -23 |
| 4.43 | -17 |
| 4.93 | -10 |
| 5.43 | -6 |
| 6.43 | -2 |
| 7.43 | -1 |
| 9.43 | 0 |

C[SiH2]N(C)C and fluoromethane, CF, N···C

| distance (Å) | interaction energy (kJ/mol) |
| --- | --- |
| 3.08 | -5 |
| 3.28 | -12 |
| 3.48 | -13 |
| 3.68 | -12 |
| 3.88 | -11 |
| 4.18 | -8 |
| 4.48 | -6 |
| 4.98 | -4 |
| 5.48 | -2 |
| 6.48 | -1 |
| 7.48 | -1 |
| 9.48 | 0 |

OC=O and acetonitrile, CC#N, H···N

| distance (Å) | interaction energy (kJ/mol) |
| --- | --- |
| 1.49 | -10 |
| 1.69 | -29 |
| 1.89 | -32 |
| 2.09 | -30 |
| 2.29 | -26 |
| 2.59 | -20 |
| 2.89 | -15 |
| 3.39 | -9 |
| 3.89 | -6 |
| 4.89 | -3 |
| 5.89 | -2 |
| 7.89 | -1 |